**Acidities (computed, gas phase, 298.15 K, ±1.9 kJ/mol)**

CS(=O)CC(=O)Cl

ion formed,atom,deprotonation enthalpy (kJ/mol)
CS(=O)[CH-]C(=O)Cl,C,1383

CS(=O)CC(N)=O

ion formed,atom,deprotonation enthalpy (kJ/mol)
CS(=O)CC([NH-])=O,N,1466
CS(=O)[CH-]C(N)=O,C,1474
[CH2-]S(=O)CC(N)=O,C,1523

CSC(=O)CB(O)O

ion formed,atom,deprotonation enthalpy (kJ/mol)
CSC(=O)[CH-]B(O)O,C,1436
CSC(=O)CB([O-])O,O,1484

CSC(=O)CC(=O)O

ion formed,atom,deprotonation enthalpy (kJ/mol)
CSC(=O)[CH-]C(=O)O,C,1376
CSC(=O)CC(=O)[O-],O,1405

CSC(=O)CC(C)(C)C

ion formed,atom,deprotonation enthalpy (kJ/mol)
CSC(=O)[CH-]C(C)(C)C,C,1506

CSC(=O)CC1CCC1

ion formed,atom,deprotonation enthalpy (kJ/mol)
CSC(=O)[CH-]C1CCC1,C,1504

CSC(=O)CCC(=O)O

ion formed,atom,deprotonation enthalpy (kJ/mol)
CSC(=O)CCC(=O)[O-],O,1426
CSC(=O)[CH-]CC(=O)O,C,1430
CSC(=O)C[CH-]C(=O)O,C,1500

CSC(=O)CCC(C)=O

ion formed,atom,deprotonation enthalpy (kJ/mol)
CSC(=O)[CH-]CC(C)=O,C,1477
CSC(=O)C[CH-]C(C)=O,C,1493
[CH2-]C(=O)CCC(=O)SC,C,1519

CSC(=O)CN

ion formed,atom,deprotonation enthalpy (kJ/mol)
CSC(=O)[CH-]N,C,1511
CSC(=O)C[NH-],N,1593

CSC(=O)COC(C)=O

ion formed,atom,deprotonation enthalpy (kJ/mol)
CSC(=O)[CH-]OC(C)=O,C,1481
[CH2-]C(=O)OCC(=O)SC,C,1519

CSC(=O)CS(C)=O

ion formed,atom,deprotonation enthalpy (kJ/mol)
CSC(=O)[CH-]S(C)=O,C,1433
[CH2-]S(=O)CC(=O)SC,C,1540

CSC(C)=O

ion formed,atom,deprotonation enthalpy (kJ/mol)
[CH2-]C(=O)SC,C,1518